Electron affinities of radicals (computed, gas phase, 298.15 K, machine-learned potential, ±0.5 kcal/mol)

radical: anion | electron affinity (kcal/mol)
- [S]CC=S: S=CC[S-] | 62.3
- [S]C(=S)CCc1ccccc1: S=C([S-])CCc1ccccc1 | 65.6